Conformers, calculated (gas phase, atoms numbered as in the SMILES, hydrogens last, ±0.004 eV)

**NC(=O)Nc1cnc(/C=C\n2cncn2)nc1**

conformer  shape                                                                                           ΔE (eV)
1          H18-N1-C2-O3 -150°; N1-C2-N4-C5 177°; C2-N4-C5-C6 -168°; N7-C8-C9-C10 179°; C9-C10-N11-C12 -1°  0.000
2          H18-N1-C2-O3 12°; N1-C2-N4-C5 -175°; C2-N4-C5-C6 -24°; N7-C8-C9-C10 178°; C9-C10-N11-C12 0°     0.008
3          H18-N1-C2-O3 -13°; N1-C2-N4-C5 3°; C2-N4-C5-C6 43°; N7-C8-C9-C10 -1°; C9-C10-N11-C12 4°         0.071
4          H18-N1-C2-O3 153°; N1-C2-N4-C5 -1°; C2-N4-C5-C6 140°; N7-C8-C9-C10 5°; C9-C10-N11-C12 -4°       0.075
5          H18-N1-C2-O3 -13°; N1-C2-N4-C5 180°; C2-N4-C5-C6 6°; N7-C8-C9-C10 145°; C9-C10-N11-C12 144°     0.138

**COCCOCc1ccco1**

conformer  shape                                                                                      ΔE (eV)
1          C1-O2-C3-C4 -179°; O2-C3-C4-O5 77°; C3-C4-O5-C6 -76°; C4-O5-C6-C7 -61°; O5-C6-C7-C8 105°   0.000
2          C1-O2-C3-C4 178°; O2-C3-C4-O5 178°; C3-C4-O5-C6 179°; C4-O5-C6-C7 -68°; O5-C6-C7-C8 113°   0.013
3          C1-O2-C3-C4 177°; O2-C3-C4-O5 -73°; C3-C4-O5-C6 163°; C4-O5-C6-C7 -77°; O5-C6-C7-C8 -10°   0.026
4          C1-O2-C3-C4 -180°; O2-C3-C4-O5 178°; C3-C4-O5-C6 100°; C4-O5-C6-C7 -61°; O5-C6-C7-C8 108°  0.034
5          C1-O2-C3-C4 -180°; O2-C3-C4-O5 -180°; C3-C4-O5-C6 180°; C4-O5-C6-C7 -180°; O5-C6-C7-C8 2°  0.057

**CS(=O)(=O)C1(COC2CCCC2)CCC1**

conformer  shape                                                                    ΔE (eV)
1          C1-S2-C5-C6 75°; S2-C5-C6-O7 -70°; C5-C6-O7-C8 -180°; C6-O7-C8-C9 -71°   0.000
2          C1-S2-C5-C6 -69°; S2-C5-C6-O7 70°; C5-C6-O7-C8 -173°; C6-O7-C8-C9 175°   0.018
3          C1-S2-C5-C6 -70°; S2-C5-C6-O7 69°; C5-C6-O7-C8 -173°; C6-O7-C8-C9 -69°   0.033
4          C1-S2-C5-C6 -70°; S2-C5-C6-O7 179°; C5-C6-O7-C8 172°; C6-O7-C8-C9 68°    0.079
5          C1-S2-C5-C6 -71°; S2-C5-C6-O7 178°; C5-C6-O7-C8 -179°; C6-O7-C8-C9 -71°  0.086

**N#CCOC(=O)/C=C/CO**

conformer  shape                                                                                      ΔE (eV)
1          C2-C3-O4-C5 79°; C3-O4-C5-O6 1°; O4-C5-C7-C8 -180°; C7-C8-C9-O10 4°; C8-C9-O10-H17 70°     0.000
2          C2-C3-O4-C5 -180°; C3-O4-C5-O6 0°; O4-C5-C7-C8 -180°; C7-C8-C9-O10 0°; C8-C9-O10-H17 180°  0.002
3          C2-C3-O4-C5 -180°; C3-O4-C5-O6 0°; O4-C5-C7-C8 178°; C7-C8-C9-O10 -4°; C8-C9-O10-H17 -70°  0.006
4          C2-C3-O4-C5 80°; C3-O4-C5-O6 2°; O4-C5-C7-C8 4°; C7-C8-C9-O10 -2°; C8-C9-O10-H17 -70°      0.031
5          C2-C3-O4-C5 81°; C3-O4-C5-O6 2°; O4-C5-C7-C8 6°; C7-C8-C9-O10 1°; C8-C9-O10-H17 -179°      0.036

**CC/C=C\[C@@H](C=O)c1ccc(C(F)(F)F)cc1**

conformer  shape                                                                                           ΔE (eV)
1          C1-C2-C3-C4 106°; C3-C4-C5-C6 172°; C4-C5-C6-O7 5°; C4-C5-C8-C9 129°; C10-C11-C12-F13 137°      0.000
2          C1-C2-C3-C4 105°; C3-C4-C5-C6 172°; C4-C5-C6-O7 5°; C4-C5-C8-C9 -51°; C10-C11-C12-F13 32°       0.001
3          C1-C2-C3-C4 117°; C3-C4-C5-C6 123°; C4-C5-C6-O7 -127°; C4-C5-C8-C9 -169°; C10-C11-C12-F13 -32°  0.030

**O[C@@H]1CCC[C@@]23S[C@H]2CCO[C@@H]3CS1**

conformer  shape              ΔE (eV)
1          H15-O1-C2-C3 179°  0.000
2          H15-O1-C2-C3 170°  0.108
3          H15-O1-C2-C3 177°  0.124
4          H15-O1-C2-C3 -55°  0.184